## Reaction enthalpies from bond strengths, computed (gas phase, 298.15 K, bond dissociation enthalpies in kcal/mol, machine-learned potential, ±0.5 kcal/mol)

FC(F)C1=CC1 + [H][H] -> C1=CC1 + FCF: ΔH -5.1 kcal/mol
  broken: C-C in FC(F)C1=CC1 101.5, H-H in [H][H] 104.1
  formed: C-H in C1=CC1 109.1, C-H in FCF 101.6

C=C(C=CC(C)=O)CCl + [H][H] -> C=CC(=C)CCl + CC=O: ΔH 0.3 kcal/mol
  broken: C-C in C=C(C=CC(C)=O)CCl 96.7, H-H in [H][H] 104.1
  formed: C-H in C=CC(=C)CCl 111.4, C-H in CC=O 89.1

Cc1c[nH]c2cc(S)ccc12 + [H][H] -> Sc1ccc2cc[nH]c2c1 + C: ΔH -9.9 kcal/mol
  broken: C-C in Cc1c[nH]c2cc(S)ccc12 110.7, H-H in [H][H] 104.1
  formed: C-H in Sc1ccc2cc[nH]c2c1 120.0, C-H in C 104.7